Tautomeric equilibria (calculated, gas phase, 298.15 K, from a machine-learned potential, ±0.5 kcal/mol):

| tautomer A | tautomer B | ΔH (A to B) (kcal/mol) | ΔG (A to B) (kcal/mol) |
| --- | --- | --- | --- |
| CN(C)C(=O)COC(F)(F)F | CN(C)C(O)=COC(F)(F)F | 20.3 | 21.0 |